**Proton affinities, computed (gas phase, 298.15 K, machine-learned potential, ±0.6 kcal/mol)**

O=C1CC(Cc2ccccc2)CCN1[N+](=O)[O-]:

| ion formed | atom | proton affinity (kcal/mol) |
| --- | --- | --- |
| O=[N+]([O-])N1CCC(Cc2ccccc2)CC1=[OH+] | O | 209.0 |

COc1ccc2cc(N(C)C)cc(N(N)C=O)c2c1:

| ion formed | atom | proton affinity (kcal/mol) |
| --- | --- | --- |
| COc1ccc2cc([NH+](C)C)cc(N(N)C=O)c2c1 | N | 227.1 |
| COc1ccc2cc(N(C)C)cc(N(N)C=[OH+])c2c1 | O | 220.3 |
| COc1ccc2cc(N(C)C)cc(N([NH3+])C=O)c2c1 | N | 215.6 |
| C[OH+]c1ccc2cc(N(C)C)cc(N(N)C=O)c2c1 | O | 194.4 |

CCC1COC(C(=O)O)C1:

| ion formed | atom | proton affinity (kcal/mol) |
| --- | --- | --- |
| CCC1C[OH+]C(C(=O)O)C1 | O | 201.6 |
| CCC1COC(C(O)=[OH+])C1 | O | 200.9 |

Nc1ccc(C(CCCl)C(=O)O)cc1:

| ion formed | atom | proton affinity (kcal/mol) |
| --- | --- | --- |
| [NH3+]c1ccc(C(CCCl)C(=O)O)cc1 | N | 209.6 |
| Nc1ccc(C(CCCl)C(O)=[OH+])cc1 | O | 203.4 |